# Calculated vibrations of O=C[C@@H](Cl)CF, C3H4ClFO (gas phase, harmonic)

Vibrational wavenumbers, cm⁻¹: 76, 113, 192, 259, 356, 428, 635, 707, 880, 1022, 1050, 1095, 1144, 1232, 1286, 1313, 1407, 1437, 1507, 1778, 2982, 3079, 3085, 3142
Zero-point energy: 43.2 kcal/mol
Entropy at 298.15 K (vibrations below 60 cm^-1 counted as 60): 343.5 J/(mol K)
Rotational constants (GHz): 3.192, 2.464, 1.475